Bonds broken and formed, calculated (isolated molecules, 298.15 K, bond dissociation enthalpies in kJ/mol, ±2 kJ/mol)

CP(C)(=O)CCCCC=O + CCl → CC=O + CP(C)(=O)CCCCCl: ΔH -7.6 kJ/mol
  broken: C-C in CP(C)(=O)CCCCC=O 353.4, C-Cl in CCl 349.7
  formed: C-C in CC=O 353.0, C-Cl in CP(C)(=O)CCCCCl 357.7

CC(O)CCBr + CCl → CCBr + CC(O)CCl: ΔH -9.2 kJ/mol
  broken: C-C in CC(O)CCBr 381.6, C-Cl in CCl 349.7
  formed: C-C in CCBr 377.6, C-Cl in CC(O)CCl 362.9